# Calculated bond strengths (gas phase, 298.15 K, some bonds left out, ±0.02 eV)

## O=C(Br)CC1CCC1

bond	radicals formed	bond dissociation enthalpy (eV)
C-H	O=C(Br)CC1[CH]CC1 + [H]	4.355
C-H	O=C(Br)CC1C[CH]C1 + [H]	4.344
C-H	O=C(Br)C[C]1CCC1 + [H]	4.266
C-H	O=C(Br)[CH]C1CCC1 + [H]	3.997
C-C	[CH2]C(=O)Br + [CH]1CCC1	3.779
C-Br	O=[C]CC1CCC1 + [Br]	3.035

## CC(C)COC(=O)CO

bond	radicals formed	bond dissociation enthalpy (eV)
O-H	CC(C)COC(=O)C[O] + [H]	4.754
C-H	[CH2]C(C)COC(=O)CO + [H]	4.421
C-O	CC(C)C[O] + O=[C]CO	4.407
C-H	CC(C)[CH]OC(=O)CO + [H]	4.286
C-H	C[C](C)COC(=O)CO + [H]	4.225
C-O	[CH2]C(C)C + [O]C(=O)CO	4.055
C-O	[CH2]C(=O)OCC(C)C + [OH]	3.951
C-C	CC(C)CO[C]=O + [CH2]O	3.932
C-C	[CH3] + C[CH]COC(=O)CO	3.866
C-C	C[CH]C + [CH2]OC(=O)CO	3.864
C-H	CC(C)COC(=O)[CH]O + [H]	3.676